A relaxed molecule, calculated positions (Å). Atoms in the order of the SMILES, hydrogens last

atom x y z
C1 -1.200 -1.200 -3.618
P2 -0.233 -2.064 -2.324
C3 1.008 -0.756 -1.969
C4 -1.395 -1.895 -0.872
C5 -1.718 -0.477 -0.541
O6 -2.553 0.181 -1.099
O7 -0.978 0.172 0.417
N8 -0.039 -0.641 1.098
C9 0.627 0.066 1.930
C10 0.528 1.500 2.201
C11 1.809 2.220 2.566
C12 0.792 1.954 3.621
H13 -1.536 -0.212 -3.303
H14 -2.070 -1.798 -3.886
H15 -0.571 -1.105 -4.503
H16 1.585 -1.022 -1.085
H17 1.687 -0.707 -2.820
H18 0.559 0.227 -1.822
H19 -0.961 -2.428 -0.033
H20 -2.323 -2.375 -1.179
H21 1.356 -0.514 2.486
H22 -0.206 2.044 1.633
H23 2.717 1.636 2.578
H24 1.918 3.227 2.195
H25 0.194 2.777 3.981
H26 1.008 1.190 4.352

SMILES: CP(C)CC(=O)O/N=C\C1CC1